Enthalpies of isomers, computed (gas phase, 298.15 K):

C7H15NO4S (±2 kJ/mol)

| isomer | relative enthalpy (kJ/mol) |
| --- | --- |
| CC(=O)OCS(=O)(=O)NCC(C)C | 0.0 |
| COCCN(C)C(=O)CS(C)(=O)=O | 68.0 |

C3H6ClN (±0.6 kJ/mol)

| isomer | relative enthalpy (kJ/mol) |
| --- | --- |
| N/C=C/CCl | 2.9 |
| N/C=C\CCl | 0.0 |

C16H15N3O2 (±1.3 kJ/mol)

| isomer | relative enthalpy (kJ/mol) |
| --- | --- |
| N#Cc1ccc(C[C@H]2CC[C@@]3(C#N)CC[C@@H]23)cc1[N+](=O)[O-] | 2.2 |
| N#Cc1ccc(C[C@H]2CC[C@@]3(C#N)CC[C@H]23)cc1[N+](=O)[O-] | 88.0 |
| N#Cc1ccc(C[C@H]2CC[C@]3(C#N)CC[C@H]23)cc1[N+](=O)[O-] | 0.0 |

C15H26N2 (±3 kJ/mol)

| isomer | relative enthalpy (kJ/mol) |
| --- | --- |
| CC1(C(C)(C)[C@H](C#N)NCC2CCC2)CCC1 | 162.6 |
| CN(C1C[C@H]2CCC[C@@H]2C1)[C@@H]1C[C@@H]2CCN[C@@H]21 | 128.9 |
| C[C@H]([C@@H]1CC[C@H]2C[C@H]3CC[C@@]231)N1CCCNC1 | 259.5 |
| CC[C@]12CCCCCC[C@@H]1[C@H](C#N)[C@H](CN)C2 | 0.0 |